Bonds broken and formed, calculated (gas phase, 298.15 K, bond dissociation enthalpies in kJ/mol, ±1.8 kJ/mol):

Nc1cn[nH]c1 + O → Nc1cn[nH]c1O + [H][H]: ΔH 67.8 kJ/mol
  broken: C-H in Nc1cn[nH]c1 502.0, O-H in O 496.4
  formed: C-O in Nc1cn[nH]c1O 495.2, H-H in [H][H] 435.4